**Geometry and vibrations (computed, isolated molecules, Å, at the energy minimum)**

**Cc1cncc(NC(=O)c2cc(Cl)c(C(F)F)o2)c1, C12H9ClF2N2O2**

Vibrational wavenumbers, cm⁻¹: 19, 28, 34, 43, 50, 70, 97, 117, 163, 163, 203, 210, 242, 279, 285, 308, 383, 446, 453, 458, 477, 524, 537, 557, 584, 599, 624, 626, 705, 720, 747, 761, 825, 860, 874, 885, 936, 958, 974, 988, 1030, 1043, 1056, 1068, 1099, 1101, 1144, 1185, 1190, 1216, 1260, 1294, 1309, 1327, 1351, 1375, 1401, 1411, 1420, 1458, 1479, 1497, 1516, 1570, 1614, 1636, 1646, 1659, 1746, 3043, 3112, 3123, 3133, 3141, 3168, 3238, 3286, 3605
Zero-point energy: 5.378 eV
Entropy at 298.15 K (vibrations below 60 cm^-1 counted as 60): 571.2 J/(mol K)
Rotational constants (GHz): 0.742, 0.141, 0.121

28
Cc1cncc(NC(=O)c2cc(Cl)c(C(F)F)o2)c1 C12H9ClF2N2O2
C 0.1067 -4.8865 0.9881
C 0.7781 -3.5442 0.9980
C 2.0810 -3.4005 1.4653
N 2.7449 -2.2415 1.4757
C 2.1116 -1.1710 1.0154
C 0.8019 -1.2000 0.5300
N 0.2600 0.0158 0.0858
C -0.9875 0.2386 -0.4076
O -1.8599 -0.5969 -0.5538
C -1.2383 1.6476 -0.7800
C -2.3492 2.2316 -1.2969
C -2.0101 3.6072 -1.4479
Cl -3.0180 4.8433 -2.0535
C -0.7296 3.7570 -1.0157
C 0.1584 4.9378 -0.9270
F 0.5476 5.1444 0.3561
F 1.2885 4.7382 -1.6501
O -0.2430 2.5610 -0.6024
C 0.1212 -2.4129 0.5197
H -0.9601 -4.7913 1.1806
H 0.5364 -5.5429 1.7422
H 0.2269 -5.3692 0.0180
H 2.6164 -4.2587 1.8527
H 2.6613 -0.2354 1.0322
H 0.8646 0.8193 0.1474
H -3.2762 1.7433 -1.5345
H -0.3418 5.8322 -1.2925
H -0.8915 -2.4663 0.1544

**C=C[C@@H](CC)S/C=C/CF, C8H13FS**

Vibrational wavenumbers, cm⁻¹: 35, 46, 80, 96, 96, 116, 183, 215, 225, 270, 294, 316, 380, 402, 464, 503, 653, 781, 794, 807, 836, 900, 939, 959, 976, 1000, 1020, 1034, 1036, 1085, 1125, 1141, 1183, 1237, 1246, 1283, 1294, 1312, 1318, 1344, 1374, 1406, 1419, 1461, 1498, 1506, 1514, 1514, 1669, 1685, 3036, 3041, 3054, 3056, 3082, 3108, 3117, 3126, 3141, 3146, 3151, 3173, 3237
Zero-point energy: 5.241 eV
Entropy at 298.15 K (vibrations below 60 cm^-1 counted as 60): 467.8 J/(mol K)
Rotational constants (GHz): 2.188, 0.444, 0.403

23
C=C[C@@H](CC)S/C=C/CF C8H13FS
C -0.5732 2.1096 -0.7155
C -0.5002 0.8752 -1.2129
C -0.8462 -0.3579 -0.4485
C -1.8654 -1.2302 -1.1803
C -3.2154 -0.5407 -1.3179
S 0.6411 -1.3937 -0.2048
C 1.6377 -0.3171 0.7397
C 2.5780 -0.7425 1.5877
C 3.4966 0.2046 2.2723
F 3.3588 0.0923 3.6550
H -0.3082 2.9721 -1.3093
H -0.9093 2.2848 0.2985
H -0.1568 0.7152 -2.2301
H -1.2306 -0.0926 0.5382
H -1.9787 -2.1690 -0.6359
H -1.4670 -1.4808 -2.1662
H -3.9247 -1.1847 -1.8349
H -3.1288 0.3886 -1.8789
H -3.6299 -0.3015 -0.3385
H 1.4973 0.7426 0.5521
H 2.7116 -1.7987 1.7867
H 4.5410 -0.0105 2.0461
H 3.2727 1.2348 1.9975

**C=C[C@@H](CC)S/C=C\CF, C8H13FS**

Vibrational wavenumbers, cm⁻¹: 29, 52, 75, 90, 97, 110, 178, 218, 248, 293, 304, 316, 375, 459, 480, 587, 656, 704, 777, 783, 804, 899, 940, 959, 964, 1006, 1019, 1034, 1051, 1084, 1088, 1132, 1182, 1222, 1237, 1276, 1284, 1318, 1344, 1355, 1374, 1418, 1419, 1461, 1497, 1505, 1511, 1513, 1662, 1685, 3036, 3041, 3047, 3058, 3082, 3098, 3117, 3126, 3141, 3150, 3163, 3185, 3237
Zero-point energy: 5.241 eV
Entropy at 298.15 K (vibrations below 60 cm^-1 counted as 60): 466.4 J/(mol K)
Rotational constants (GHz): 2.238, 0.468, 0.415

23
C=C[C@@H](CC)S/C=C\CF C8H13FS
C 2.5456 -0.2429 0.6844
C 1.5883 0.6490 0.4301
C 0.1406 0.4229 0.7078
C -0.4720 1.5303 1.5642
C 0.1503 1.5948 2.9516
S -0.8079 0.3968 -0.8566
C -0.0992 -0.9974 -1.6382
C -0.7348 -1.7501 -2.5420
C -2.1436 -1.5483 -2.9720
F -2.7572 -2.7858 -3.1382
H 2.3124 -1.2025 1.1275
H 3.5822 -0.0344 0.4625
H 1.8371 1.6052 -0.0191
H -0.0017 -0.5425 1.1966
H -0.3428 2.4845 1.0479
H -1.5462 1.3562 1.6435
H 1.2168 1.8071 2.8972
H -0.3215 2.3740 3.5475
H 0.0257 0.6477 3.4773
H 0.9373 -1.1901 -1.3901
H -0.1970 -2.5561 -3.0244
H -2.2049 -1.0320 -3.9310
H -2.7075 -0.9864 -2.2267

**COc1ccc(C(C)C)cc1, C10H14O**

Vibrational wavenumbers, cm⁻¹: 36, 76, 113, 173, 214, 236, 246, 266, 277, 320, 416, 428, 433, 475, 554, 560, 648, 699, 742, 823, 824, 846, 915, 930, 946, 971, 978, 1030, 1068, 1090, 1128, 1141, 1179, 1184, 1196, 1214, 1249, 1282, 1320, 1337, 1350, 1385, 1402, 1420, 1456, 1479, 1492, 1497, 1506, 1509, 1514, 1518, 1556, 1630, 1666, 3020, 3030, 3032, 3034, 3087, 3102, 3108, 3116, 3118, 3156, 3170, 3174, 3203, 3219
Zero-point energy: 5.921 eV
Entropy at 298.15 K (vibrations below 60 cm^-1 counted as 60): 429.7 J/(mol K)
Rotational constants (GHz): 3.130, 0.540, 0.512

25
COc1ccc(C(C)C)cc1 C10H14O
C -3.6876 -2.2645 -0.2378
O -3.1622 -1.1116 -0.8626
C -1.9147 -0.7236 -0.4793
C -1.4075 0.4110 -1.1168
C -0.1484 0.8832 -0.7949
C 0.6444 0.2476 0.1686
C 2.0199 0.7631 0.5201
C 1.9614 2.1793 1.0895
C 2.9634 0.7066 -0.6797
C 0.1216 -0.8777 0.7896
C -1.1465 -1.3732 0.4786
H -4.6737 -2.4148 -0.6643
H -3.7755 -2.1244 0.8410
H -3.0672 -3.1398 -0.4391
H -2.0193 0.9032 -1.8593
H 0.2234 1.7633 -1.3038
H 2.4190 0.1037 1.2951
H 1.3055 2.2274 1.9575
H 1.5813 2.8783 0.3432
H 2.9549 2.5157 1.3868
H 2.6200 1.3735 -1.4717
H 3.9682 1.0185 -0.3940
H 3.0174 -0.3006 -1.0907
H 0.7116 -1.3910 1.5385
H -1.5095 -2.2534 0.9858